Relaxed molecules, computed positions (Å). Atoms in no particular order

H1: at (0.852, -0.770, -3.549)
H2: at (1.594, 1.898, -1.221)
H3: at (-0.313, 0.509, -3.217)
H4: at (-0.767, -1.180, -2.993)
O5: at (-2.853, 1.521, 1.903)
H6: at (-2.851, 1.789, 0.985)
H7: at (2.312, 0.968, 0.100)
H8: at (-2.414, 0.562, 4.066)
H9: at (-1.427, 0.814, -0.590)
O10: at (-1.620, 0.403, 3.551)
Si11: at (0.643, -0.396, -1.104)
H12: at (-1.475, -0.799, 0.104)
H13: at (-0.006, 1.658, 1.147)
B14: at (-1.707, 0.885, 2.280)
H15: at (1.651, -2.054, 0.412)
C16: at (1.314, -2.066, -0.623)
C17: at (1.964, 0.914, -0.932)
H18: at (0.288, -0.289, 2.860)
H19: at (2.153, -2.345, -1.262)
H20: at (2.822, 0.684, -1.567)
C21: at (0.048, -0.464, -2.879)
C22: at (-0.836, 0.081, -0.028)
C23: at (-0.459, 0.673, 1.335)
O24: at (0.537, -0.156, 1.943)
H25: at (0.550, -2.839, -0.722)

Bonds of each atom but hydrogen, with their lengths:
O5: H6 0.956, B14 1.364
O10: H8 0.960, B14 1.362
Si11: C16 1.863, C17 1.868, C21 1.873, C22 1.890
B14: O5 1.364, O10 1.362, C23 1.580
C16: Si11 1.863, H15 1.089, H19 1.091, H25 1.091
C17: H2 1.090, H7 1.090, Si11 1.868, H20 1.092
C21: H1 1.090, H3 1.091, H4 1.091, Si11 1.873
C22: H9 1.097, Si11 1.890, H12 1.096, C23 1.533
C23: H13 1.100, B14 1.580, C22 1.533, O24 1.431
O24: H18 0.959, C23 1.431

SMILES: C[Si](C)(C)C[C@H](O)B(O)O

Atoms in the order of the SMILES: C16, Si11, C17, C21, C22, C23, O24, B14, O5, O10

---

O1: at (-0.967, -2.054, -0.365)
H2: at (-1.549, 0.129, -2.361)
H3: at (-0.892, -3.018, -0.390)
C4: at (-0.699, -0.118, -1.731)
O5: at (-0.353, -2.339, -2.507)
C6: at (0.157, 0.588, 0.287)
C7: at (0.856, 1.390, 2.339)
H8: at (0.220, 0.207, -2.213)
H9: at (0.390, 1.554, 3.301)
H10: at (1.525, 0.539, 2.330)
O11: at (-0.193, 1.219, 1.418)
C12: at (-0.638, -1.622, -1.590)
O13: at (1.232, 0.119, 0.039)
Cl14: at (1.819, 2.829, 1.951)
O15: at (-0.910, 0.574, -0.509)

Bonds of each atom but hydrogen, with their lengths:
O1: H3 0.967, C12 1.340
C4: H2 1.086, H8 1.087, C12 1.512, O15 1.420
O5: C12 1.198
C6: O11 1.342, O13 1.199, O15 1.331
C7: H9 1.081, H10 1.083, O11 1.406, Cl14 1.774
O11: C6 1.342, C7 1.406
C12: O1 1.340, C4 1.512, O5 1.198
O13: C6 1.199
Cl14: C7 1.774
O15: C4 1.420, C6 1.331

Double bonds: O5=C12, C6=O13

SMILES: O=C(O)COC(=O)OCCl

Atoms in the order of the SMILES: O5, C12, O1, C4, O15, C6, O13, O11, C7, Cl14